A distorted molecule: calculated positions (Å) and forces (eV/Å, ±0.009); atoms in the order of the SMILES, hydrogens last

## COC(=O)c1cccc(CN)c1

Energy above the relaxed shape: 7.831 eV

atom x y z Fx Fy Fz
C1 -0.596 4.325 0.543 -8.730 -0.252 -5.483
O2 -0.540 3.074 -0.198 0.403 0.069 0.896
C3 0.142 2.256 0.574 -2.916 -6.734 1.553
O4 0.335 2.255 1.788 0.663 1.617 -2.171
C5 -0.141 0.535 -0.090 -1.927 14.552 -3.681
C6 -0.492 0.633 -1.400 -4.117 2.217 -3.493
C7 -0.661 -0.585 -1.977 1.282 -1.246 -0.161
C8 -0.070 -1.645 -1.226 -0.847 -4.096 -3.129
C9 0.638 -1.591 -0.035 -5.317 2.032 -2.187
C10 0.936 -2.681 0.806 4.035 -6.305 -7.012
N11 0.230 -4.061 0.639 2.946 2.875 -0.592
C12 0.440 -0.325 0.529 5.568 -8.135 4.952
H13 0.317 4.439 0.554 8.710 3.076 1.824
H14 -1.275 4.269 1.298 -0.769 -0.430 2.951
H15 -1.159 4.970 -0.191 1.182 -0.111 0.584
H16 -1.071 1.598 -2.027 2.209 -2.616 2.454
H17 -1.103 -0.730 -2.979 0.330 -0.128 0.823
H18 -0.263 -2.696 -1.708 0.645 1.853 1.062
H19 1.246 -2.299 1.631 1.110 1.398 6.212
H20 1.999 -2.856 0.256 -1.394 -0.489 1.513
H21 0.857 -4.866 0.926 -1.987 1.685 0.316
H22 -0.641 -3.752 0.979 -1.402 -1.727 1.062
H23 0.899 -0.217 1.458 0.319 0.895 1.706